# Calculated electron affinities of radicals (isolated molecules, 298.15 K, from a machine-learned potential, ±0.5 kcal/mol)

radical	anion	electron affinity (kcal/mol)
CN(C)C1COC(C[NH])C1	CN(C)C1COC(C[NH-])C1	22.0
[NH]c1cc(CN)[nH]n1	[NH-]c1cc(CN)[nH]n1	29.2
[NH]Cc1cc(N)n[nH]1	[NH-]Cc1cc(N)n[nH]1	31.7
CCCN=CC[O]	CCCN=CC[O-]	48.1
NCC1=CC(N)=N[N]1	NCc1cc(N)n[n-]1	53.0
CSC(=O)C[CH]C(=O)B(O)O	CSC(=O)C[CH-]C(=O)B(O)O	61.2
CSC(=O)[CH]CC(=O)B(O)O	CSC(=O)[CH-]CC(=O)B(O)O	67.5
CSC(=O)CCC(=O)B([O])O	CSC(=O)CCC(=O)B([O-])O	74.0